# Geometry (calculated, isolated molecules, Å, at the energy minimum)

## C1C[C@@H]2CC[C@H]3CSCC[C@@]23CO1, C11H18OS

31
C11H18OS
C 0.9197 -2.3573 -1.3637
C 1.4757 -1.8567 -0.0469
C 1.3782 -0.3336 0.0580
C 1.5159 0.1308 1.5184
C 0.0712 0.2386 2.0625
C -0.8545 -0.1186 0.8888
C -2.2282 0.5390 0.9281
S -2.2008 2.3359 0.7427
C -1.2659 2.3831 -0.8008
C 0.0783 1.6822 -0.6616
C -0.0132 0.1784 -0.3672
C -0.5209 -0.5472 -1.6121
O -0.4299 -1.9536 -1.5180
H 1.5130 -1.9710 -2.2038
H 0.9218 -3.4441 -1.4140
H 2.5176 -2.1646 0.0655
H 0.9149 -2.3251 0.7651
H 2.1468 0.1087 -0.5833
H 2.0184 1.0956 1.5749
H 2.1203 -0.5735 2.0903
H -0.1369 1.2551 2.3966
H -0.1016 -0.4225 2.9107
H -1.0349 -1.1970 0.8938
H -2.8715 0.1210 0.1518
H -2.7112 0.3466 1.8865
H -1.8695 1.9500 -1.6001
H -1.1246 3.4378 -1.0322
H 0.6355 2.1776 0.1353
H 0.6542 1.8149 -1.5833
H -1.5720 -0.3273 -1.7974
H 0.0540 -0.2033 -2.4844

Rotational constants (GHz): 1.268, 0.580, 0.509

## C1C[C@@H]2CC[C@H]3CSCC[C@]23CO1, C11H18OS

31
C11H18OS
C -2.5725 0.7121 0.8124
C -1.7100 -0.2547 1.6388
C -0.8019 -0.9117 0.6233
C 0.0852 -2.1383 0.7971
C 0.7487 -2.1595 -0.5979
C 1.2029 -0.7015 -0.7056
C 1.7447 -0.0601 -1.9600
S 2.6247 1.4582 -1.4445
C 1.5940 2.1551 -0.0989
C 0.8162 1.1847 0.8040
C 0.0833 0.1512 -0.0625
C -0.9186 0.9182 -0.9306
O -1.8388 1.5704 -0.0554
H -3.1504 1.3809 1.4468
H -3.2719 0.1136 0.2148
H -1.1516 0.2716 2.4135
H -2.3735 -0.9702 2.1291
H -1.4877 -1.2421 -0.1696
H 0.8447 -2.0059 1.5714
H -0.4822 -3.0406 1.0214
H 0.0089 -2.4336 -1.3539
H 1.5871 -2.8507 -0.6733
H 2.0344 -0.6541 0.0040
H 2.5132 -0.6637 -2.4425
H 0.9681 0.1604 -2.6925
H 0.9012 2.8720 -0.5334
H 2.3113 2.7219 0.4937
H 1.4918 0.6752 1.4932
H 0.1284 1.7906 1.3924
H -1.4495 0.2371 -1.6068
H -0.4803 1.7136 -1.5288

Rotational constants (GHz): 1.123, 0.639, 0.491

## C1C[C@@H]2CC[C@@H]3NCC[C@@]23C1, C10H17N

28
C10H17N
C 1.6466 1.4528 -0.4868
C 0.9333 1.9996 0.7493
C 0.0934 0.8093 1.2012
C 0.9764 -0.3349 1.8107
C 0.9664 -1.5162 0.8074
C -0.4028 -1.3096 0.1974
N -0.8648 -1.9022 -1.0464
C -1.9504 -0.9881 -1.5151
C -1.8774 0.2741 -0.6134
C -0.4462 0.1803 -0.0984
C 0.5622 0.6295 -1.1943
H 2.4747 0.8115 -0.1798
H 2.0608 2.2337 -1.1229
H 1.6143 2.3575 1.5221
H 0.2808 2.8294 0.4655
H -0.6972 1.0937 1.8957
H 0.5446 -0.6640 2.7561
H 1.9865 0.0142 2.0270
H 1.0959 -2.4775 1.3024
H 1.7452 -1.4140 0.0511
H -1.1290 -1.4788 1.0123
H -1.2240 -2.8357 -0.9081
H -2.9324 -1.4601 -1.4561
H -1.7707 -0.7273 -2.5588
H -2.0993 1.1833 -1.1705
H -2.5842 0.1947 0.2143
H 0.0368 1.2632 -1.9120
H 0.9607 -0.2184 -1.7499

Rotational constants (GHz): 1.845, 1.102, 0.912

## C1C[C@@H]2CC[C@@H]3NCC[C@]23C1, C10H17N

28
C10H17N
C 0.2916 2.5258 0.3999
C -0.1893 2.0080 -0.9932
C 0.3737 0.5962 -1.0285
C -0.1164 -0.6001 -1.8222
C 0.6527 -1.7360 -1.1062
C 0.8541 -1.2944 0.3866
N 0.0547 -2.0272 1.3646
C -1.3209 -1.6032 1.1079
C -1.1743 -0.0919 0.9260
C 0.2800 0.1300 0.4212
C 0.9280 1.3097 1.1325
H 1.0041 3.3433 0.3014
H -0.5537 2.9108 0.9694
H -1.2784 1.9992 -1.0453
H 0.1696 2.6305 -1.8111
H 1.4492 0.6860 -1.2362
H -1.1958 -0.7235 -1.7127
H 0.1080 -0.5520 -2.8870
H 1.6275 -1.8606 -1.5801
H 0.1415 -2.6982 -1.1640
H 1.9068 -1.3400 0.6649
H 0.1646 -3.0278 1.2608
H -1.9683 -1.8687 1.9418
H -1.7392 -2.0544 0.1986
H -1.9269 0.3066 0.2466
H -1.2980 0.4084 1.8864
H 2.0077 1.2936 0.9717
H 0.7477 1.3299 2.2062

Rotational constants (GHz): 1.833, 1.098, 0.905

## C1C[C@@H]2CC[C@H]3NCC[C@]23C1, C10H17N

28
C10H17N
C 1.7847 -1.0713 -1.1725
C 2.0925 0.4282 -0.8053
C 0.6637 0.9249 -0.6984
C -0.1035 2.2186 -0.4015
C -1.5658 1.6470 -0.4552
C -1.3475 0.4596 0.4761
N -2.1882 -0.6178 0.9884
C -1.1639 -1.3054 1.8524
C 0.2802 -0.7691 1.4801
C -0.0230 -0.1892 0.0905
C 0.2564 -1.3336 -0.8959
H 2.0259 -1.2686 -2.2158
H 2.3934 -1.7450 -0.5715
H 2.6299 0.4976 0.1408
H 2.6866 0.9172 -1.5759
H 0.2867 0.7338 -1.7133
H 0.0716 2.9932 -1.1465
H 0.0907 2.6398 0.5869
H -1.8147 1.3697 -1.4819
H -2.3137 2.3470 -0.0882
H -1.0866 0.9983 1.3970
H -2.4164 -1.2425 0.2225
H -1.3872 -1.0909 2.8955
H -1.2325 -2.3825 1.7104
H 0.5952 -0.0081 2.1939
H 1.0153 -1.5733 1.4877
H 0.0961 -2.3313 -0.4862
H -0.3261 -1.2460 -1.8140

Rotational constants (GHz): 1.601, 1.205, 0.848

## C1C[C@@H]2CC[C@@H]3NCN[C@@H]3N[C@H]2C1, C10H19N3

32
C10H19N3
C -3.1057 0.7933 0.0278
C -1.9859 1.8579 0.1416
C -0.7791 1.1220 0.7309
C 0.5616 1.7624 0.4252
C 1.7702 0.9536 0.8969
C 2.0839 -0.3221 0.1228
N 2.1687 -0.1083 -1.3267
C 2.0844 -1.4490 -1.8623
N 1.0744 -2.1230 -1.0341
C 1.1585 -1.5566 0.3247
N -0.1308 -1.2663 0.9207
C -0.9563 -0.3025 0.2102
C -2.4460 -0.5396 0.4204
H -3.4848 0.7468 -0.9921
H -3.9533 1.0222 0.6709
H -2.2801 2.7127 0.7490
H -1.7290 2.2437 -0.8473
H -0.8911 1.0538 1.8186
H 0.6335 1.9622 -0.6490
H 0.6030 2.7441 0.9034
H 2.6559 1.5872 0.8297
H 1.6407 0.6912 1.9487
H 3.0815 -0.6453 0.4330
H 1.3419 0.3939 -1.6285
H 3.0715 -1.9186 -1.7840
H 1.7860 -1.4315 -2.9090
H 1.1946 -3.1261 -1.0237
H 1.6449 -2.2558 1.0097
H -0.6363 -2.1380 1.0138
H -0.7485 -0.3262 -0.8706
H -2.8207 -1.3882 -0.1516
H -2.6075 -0.7500 1.4807

Rotational constants (GHz): 1.391, 0.637, 0.538